## Conformers, calculated (gas phase, atoms numbered as in the SMILES, hydrogens last, from a machine-learned potential, ±0.1 kcal/mol)

### C=CO[C@H](/C=C/C(C)=O)[S@@](C)=O

conformer	shape	relative energy (kcal/mol)
1	C1-C2-O3-C4 -7°; C2-O3-C4-C5 -157°; O3-C4-C5-C6 3°; C5-C6-C7-C8 -1°; O3-C4-S10-C11 62°	0.00
2	C1-C2-O3-C4 9°; C2-O3-C4-C5 -88°; O3-C4-C5-C6 1°; C5-C6-C7-C8 -1°; O3-C4-S10-C11 61°	0.04
3	C1-C2-O3-C4 -6°; C2-O3-C4-C5 -157°; O3-C4-C5-C6 5°; C5-C6-C7-C8 -175°; O3-C4-S10-C11 70°	0.97
4	C1-C2-O3-C4 4°; C2-O3-C4-C5 -78°; O3-C4-C5-C6 163°; C5-C6-C7-C8 -5°; O3-C4-S10-C11 67°	1.16
5	C1-C2-O3-C4 172°; C2-O3-C4-C5 -87°; O3-C4-C5-C6 1°; C5-C6-C7-C8 -1°; O3-C4-S10-C11 61°	1.27

### C=CO[C@H](/C=C/C(C)=O)c1ccc(F)cc1

conformer	shape	relative energy (kcal/mol)
1	C1-C2-O3-C4 -4°; C2-O3-C4-C5 -165°; O3-C4-C5-C6 127°; C5-C6-C7-C8 0°; O3-C4-C10-C11 -153°	0.00
2	C1-C2-O3-C4 -2°; C2-O3-C4-C5 -165°; O3-C4-C5-C6 0°; C5-C6-C7-C8 -178°; O3-C4-C10-C11 39°	0.06
3	C1-C2-O3-C4 -3°; C2-O3-C4-C5 -162°; O3-C4-C5-C6 -132°; C5-C6-C7-C8 1°; O3-C4-C10-C11 36°	0.13
4	C1-C2-O3-C4 -3°; C2-O3-C4-C5 -162°; O3-C4-C5-C6 -132°; C5-C6-C7-C8 -175°; O3-C4-C10-C11 36°	0.53
5	C1-C2-O3-C4 6°; C2-O3-C4-C5 -81°; O3-C4-C5-C6 -6°; C5-C6-C7-C8 0°; O3-C4-C10-C11 -134°	0.78